**Reaction thermochemistry (calculated, gas phase, 298.15 K, machine-learned potential, ±0.05 eV)**

reaction: type, ΔH (eV), ΔG (eV), log10 K
CC(=O)C1(N(CNN)c2ncc[nH]2)CCCNCCC1S(N)(=O)=O + hydroxylamine (NO) ⇌ CC(=NO)C1(N(CNN)c2ncc[nH]2)CCCNCCC1S(N)(=O)=O + water (O): oxime formation, -0.505, -0.461, 7.8